# Conformers (computed, isolated molecules, atoms numbered as in the SMILES, hydrogens last, machine-learned potential, ±0.4 kJ/mol)

## Fc1ccc([C@H]2C[C@@H]2c2cccs2)cc1

| conformer | shape | ΔE (kJ/mol) |
| --- | --- | --- |
| 1 | C4-C5-C6-C7 -34°; C7-C8-C9-C10 -122° | 0.0 |
| 2 | C4-C5-C6-C7 54°; C7-C8-C9-C10 39° | 1.4 |
| 3 | C4-C5-C6-C7 -134°; C7-C8-C9-C10 -102° | 1.8 |

## C[C@H]1NC[C@H](Sc2nc3[nH]ccc3cc2NCCl)O1

| conformer | shape | ΔE (kJ/mol) |
| --- | --- | --- |
| 1 | C4-C5-S6-C7 73°; C5-S6-C7-N8 -11°; C14-C15-N16-C17 1°; C15-N16-C17-Cl18 69° | 0.0 |
| 2 | C4-C5-S6-C7 71°; C5-S6-C7-N8 -99°; C14-C15-N16-C17 -11°; C15-N16-C17-Cl18 -66° | 2.3 |
| 3 | C4-C5-S6-C7 74°; C5-S6-C7-N8 4°; C14-C15-N16-C17 -64°; C15-N16-C17-Cl18 -65° | 6.0 |
| 4 | C4-C5-S6-C7 64°; C5-S6-C7-N8 -102°; C14-C15-N16-C17 -11°; C15-N16-C17-Cl18 -66° | 6.1 |
| 5 | C4-C5-S6-C7 76°; C5-S6-C7-N8 -14°; C14-C15-N16-C17 -64°; C15-N16-C17-Cl18 -66° | 7.5 |

## C[C@H]1NC[C@@H](Sc2nc3[nH]ccc3cc2NCCl)O1

| conformer | shape | ΔE (kJ/mol) |
| --- | --- | --- |
| 1 | C4-C5-S6-C7 -72°; C5-S6-C7-N8 -12°; C14-C15-N16-C17 3°; C15-N16-C17-Cl18 69° | 0.0 |
| 2 | C4-C5-S6-C7 -74°; C5-S6-C7-N8 85°; C14-C15-N16-C17 -21°; C15-N16-C17-Cl18 -64° | 4.1 |
| 3 | C4-C5-S6-C7 63°; C5-S6-C7-N8 -67°; C14-C15-N16-C17 104°; C15-N16-C17-Cl18 -68°; hydrogen bond N3-H···N8 2.25 Å | 7.5 |
| 4 | C4-C5-S6-C7 -157°; C5-S6-C7-N8 113°; C14-C15-N16-C17 -3°; C15-N16-C17-Cl18 -70°; hydrogen bond N16-H···O19 1.95 Å | 7.8 |
| 5 | C4-C5-S6-C7 -50°; C5-S6-C7-N8 -90°; C14-C15-N16-C17 15°; C15-N16-C17-Cl18 66°; hydrogen bond N16-H···N3 2.26 Å | 14.2 |

## O[C@H]1C[C@H]1F

| conformer | shape | ΔE (kJ/mol) |
| --- | --- | --- |
| 1 | H6-O1-C2-C3 -78° | 0.0 |
| 2 | H6-O1-C2-C3 69° | 6.7 |

10
O[C@H]1C[C@H]1F conformer 1, 0.0 kJ/mol
O 1.324 0.502 1.044
C 0.741 -0.216 0.004
C -0.634 -0.812 0.202
C -0.441 0.374 -0.686
F -0.846 1.587 -0.185
H 0.927 1.377 1.055
H 1.462 -0.763 -0.585
H -1.090 -0.610 1.159
H -0.873 -1.760 -0.254
H -0.571 0.321 -1.755

10
O[C@H]1C[C@H]1F conformer 2, 6.7 kJ/mol
O -0.676 -1.418 0.704
C -0.236 -0.100 0.649
C 0.882 0.262 -0.305
C -0.531 0.641 -0.609
F -1.151 -0.036 -1.611
H 0.021 -1.950 1.092
H -0.315 0.457 1.574
H 1.262 -0.559 -0.895
H 1.590 1.030 -0.036
H -0.846 1.673 -0.563

## C=CC[C@H](CBr)C(=O)O

| conformer | shape | ΔE (kJ/mol) |
| --- | --- | --- |
| 1 | C1-C2-C3-C4 -115°; C2-C3-C4-C5 -178°; C3-C4-C5-Br6 176°; C3-C4-C7-O8 67°; C4-C7-O9-H18 179° | 0.0 |
| 2 | C1-C2-C3-C4 -112°; C2-C3-C4-C5 56°; C3-C4-C5-Br6 64°; C3-C4-C7-O8 -8°; C4-C7-O9-H18 178° | 1.0 |
| 3 | C1-C2-C3-C4 -120°; C2-C3-C4-C5 56°; C3-C4-C5-Br6 169°; C3-C4-C7-O8 91°; C4-C7-O9-H18 177° | 1.6 |
| 4 | C1-C2-C3-C4 -108°; C2-C3-C4-C5 -54°; C3-C4-C5-Br6 -62°; C3-C4-C7-O8 -2°; C4-C7-O9-H18 180° | 1.8 |
| 5 | C1-C2-C3-C4 119°; C2-C3-C4-C5 -67°; C3-C4-C5-Br6 177°; C3-C4-C7-O8 -100°; C4-C7-O9-H18 -179° | 2.7 |

18
C=CC[C@H](CBr)C(=O)O conformer 1, 0.0 kJ/mol
C -1.184 2.132 -1.160
C -1.450 1.003 -0.507
C -0.671 0.524 0.679
C 0.083 -0.787 0.393
C 0.813 -1.227 1.645
Br 1.683 -2.948 1.398
C 1.078 -0.538 -0.718
O 2.044 0.171 -0.608
O 0.753 -1.170 -1.856
H -0.377 2.782 -0.849
H -1.765 2.434 -2.020
H -2.257 0.364 -0.848
H 0.052 1.285 0.979
H -1.342 0.347 1.521
H -0.617 -1.559 0.074
H 1.600 -0.525 1.904
H 0.126 -1.354 2.475
H 1.430 -0.934 -2.503

18
C=CC[C@H](CBr)C(=O)O conformer 2, 1.0 kJ/mol
C -2.105 0.972 1.243
C -1.535 -0.049 0.605
C -0.213 -0.637 0.997
C 0.890 -0.387 -0.036
C 1.106 1.085 -0.357
Br 1.719 2.061 1.209
C 0.624 -1.166 -1.311
O -0.238 -1.990 -1.461
O 1.506 -0.859 -2.285
H -3.062 1.367 0.931
H -1.629 1.435 2.098
H -2.029 -0.496 -0.250
H -0.313 -1.714 1.127
H 0.108 -0.211 1.947
H 1.833 -0.784 0.350
H 1.872 1.226 -1.108
H 0.182 1.568 -0.660
H 1.283 -1.420 -3.038

18
C=CC[C@H](CBr)C(=O)O conformer 3, 1.6 kJ/mol
C 0.385 2.633 -0.401
C -0.057 1.421 -0.731
C -0.933 0.586 0.152
C -0.309 -0.778 0.530
C 1.043 -0.586 1.179
Br 1.675 -2.245 1.970
C -0.191 -1.628 -0.712
O 0.766 -1.671 -1.440
O -1.328 -2.307 -0.958
H 0.122 3.088 0.546
H 1.016 3.202 -1.068
H 0.231 0.990 -1.684
H -1.145 1.129 1.075
H -1.889 0.393 -0.339
H -0.988 -1.281 1.217
H 1.795 -0.290 0.456
H 0.992 0.135 1.988
H -1.186 -2.790 -1.782

18
C=CC[C@H](CBr)C(=O)O conformer 4, 1.8 kJ/mol
C -0.876 0.459 -2.768
C -0.191 -0.238 -1.863
C -0.688 -0.528 -0.481
C 0.052 0.273 0.591
C 1.565 0.139 0.552
Br 2.142 -1.694 0.863
C -0.491 -0.055 1.965
O -1.400 -0.804 2.197
O 0.160 0.624 2.933
H -1.858 0.855 -2.545
H -0.478 0.644 -3.756
H 0.784 -0.632 -2.130
H -0.577 -1.590 -0.255
H -1.750 -0.298 -0.409
H -0.145 1.340 0.433
H 1.957 0.414 -0.421
H 2.038 0.730 1.326
H -0.243 0.359 3.769

## C/C=C(/O)CC(F)(F)F

| conformer | shape | ΔE (kJ/mol) |
| --- | --- | --- |
| 1 | C2-C3-O4-H14 -4°; C2-C3-C5-C6 90°; C3-C5-C6-F7 57° | 0.0 |
| 2 | C2-C3-O4-H14 150°; C2-C3-C5-C6 -110°; C3-C5-C6-F7 63° | 4.0 |
| 3 | C2-C3-O4-H14 -155°; C2-C3-C5-C6 2°; C3-C5-C6-F7 -178° | 30.6 |

16
C/C=C(/O)CC(F)(F)F conformer 1, 0.0 kJ/mol
C -1.730 -0.860 0.748
C -0.391 -0.488 1.302
C 0.698 -0.182 0.593
O 1.894 0.180 1.157
C 0.807 -0.177 -0.900
C 0.469 1.159 -1.513
F 1.224 2.147 -1.032
F 0.650 1.126 -2.841
F -0.810 1.495 -1.301
H -2.468 -0.089 0.967
H -1.710 -0.989 -0.331
H -2.086 -1.788 1.194
H -0.308 -0.446 2.383
H 1.782 0.236 2.109
H 0.146 -0.911 -1.351
H 1.831 -0.412 -1.184

16
C/C=C(/O)CC(F)(F)F conformer 2, 4.0 kJ/mol
C -0.302 -2.119 -0.712
C 0.664 -1.012 -0.983
C 0.823 0.109 -0.280
O 1.821 0.982 -0.651
C 0.069 0.484 0.961
C -0.902 1.617 0.752
F -1.866 1.307 -0.115
F -1.491 1.968 1.899
F -0.285 2.720 0.278
H -0.955 -2.270 -1.571
H -0.937 -1.928 0.149
H 0.224 -3.059 -0.541
H 1.318 -1.124 -1.839
H 1.559 1.878 -0.429
H -0.506 -0.354 1.342
H 0.766 0.800 1.738

16
C/C=C(/O)CC(F)(F)F conformer 3, 30.6 kJ/mol
C -0.172 0.495 -1.984
C -0.552 -0.702 -1.172
C -0.400 -0.978 0.123
O -0.793 -2.246 0.524
C 0.191 -0.230 1.285
C 0.749 1.156 1.118
F 1.243 1.576 2.292
F -0.176 2.049 0.749
F 1.749 1.211 0.235
H -0.985 0.733 -2.670
H 0.706 0.278 -2.594
H 0.037 1.382 -1.402
H -1.011 -1.514 -1.723
H -1.026 -2.234 1.454
H 1.005 -0.832 1.693
H -0.564 -0.144 2.072